## Calculated torsional energies of C/C(O)=C/CF (gas phase, the rest relaxed at each angle, atoms numbered as in the SMILES, hydrogens last, from a machine-learned potential, ±0.4 kJ/mol)

C2-C4-C5-F6 angle (degrees): energy (kJ/mol)
- -150: 2
- -120: 0
- -90: 2
- -60: 8
- -30: 17
- 0: 20
- 30: 17
- 60: 8
- 90: 2
- 120: 0
- 150: 2
- 180: 5